# Computed bond dissociation enthalpies (isolated molecules, 298.15 K, from a machine-learned potential, ±0.02 eV)

## Clc1ccnc(Cc2ccccc2)n1

bond,radicals formed,bond dissociation enthalpy (eV)
C-H,Clc1[c]cnc(Cc2ccccc2)n1 + [H],5.031
C-H,Clc1ccnc(Cc2[c]cccc2)n1 + [H],4.908
C-H,Clc1ccnc(Cc2cc[c]cc2)n1 + [H],4.894
C-H,Clc1ccnc(Cc2c[c]ccc2)n1 + [H],4.882
C-H,Clc1c[c]nc(Cc2ccccc2)n1 + [H],4.652
C-C,[CH2]c1nccc(Cl)n1 + [c]1ccccc1,4.044
C-Cl,[Cl] + [c]1ccnc(Cc2ccccc2)n1,3.997
C-C,Clc1ccn[c]n1 + [CH2]c1ccccc1,3.945
C-H,Clc1ccnc([CH]c2ccccc2)n1 + [H],3.563

## CC(C)(C)c1cncc(C#N)c1

bond,radicals formed,bond dissociation enthalpy (eV)
C-C,CC(C)(C)c1c[c]cnc1 + [C]#N,5.772
C-H,CC(C)(C)c1[c]c(C#N)cnc1 + [H],4.886
C-H,CC(C)(C)c1cn[c]c(C#N)c1 + [H],4.713
C-H,CC(C)(C)c1[c]ncc(C#N)c1 + [H],4.600
C-H,[CH2]C(C)(C)c1cncc(C#N)c1 + [H],4.432
C-C,C[C](C)C + N#Cc1c[c]cnc1,4.357
C-C,[CH3] + C[C](C)c1cncc(C#N)c1,3.296

## COC(=O)CC(=O)CC(=O)O

bond,radicals formed,bond dissociation enthalpy (eV)
O-H,COC(=O)CC(=O)CC([O])=O + [H],4.808
C-O,COC(=O)CC(=O)C[C]=O + [OH],4.745
C-O,C[O] + O=[C]CC(=O)CC(=O)O,4.369
C-H,[CH2]OC(=O)CC(=O)CC(=O)O + [H],4.333
C-H,COC(=O)CC(=O)[CH]C(=O)O + [H],4.010
C-H,COC(=O)[CH]C(=O)CC(=O)O + [H],3.999
C-O,[CH3] + [O]C(=O)CC(=O)CC(=O)O,3.886
C-C,CO[C]=O + [CH2]C(=O)CC(=O)O,3.791
C-C,[CH2]C(=O)CC(=O)OC + O=[C]O,3.737
C-C,[CH2]C(=O)OC + O=[C]CC(=O)O,3.507
C-C,COC(=O)C[C]=O + [CH2]C(=O)O,3.482